# Reaction thermochemistry, calculated (isolated molecules, 298.15 K, ±0.7 kcal/mol)

reaction	type	ΔH (kcal/mol)
CS(=O)(=O)c1nc(CO)c[nH]1 + methane (C) ⇌ methanol (CO) + Cc1c[nH]c(S(C)(=O)=O)n1	exchange of groups with methane	4.5
CS(=O)(=O)c1nc(CO)c[nH]1 + chlorine (ClCl) ⇌ O=S(=O)(CCl)c1nc(CO)c[nH]1 + hydrogen chloride (Cl)	chlorination of a saturated carbon	-22.8
CS(=O)(=O)c1nc(CO)c[nH]1 ⇌ CS(=O)(=O)c1nc(C=O)c[nH]1 + hydrogen ([H][H])	loss of hydrogen from the alcohol	15.6
CS(=O)(=O)c1nc(CO)c[nH]1 + chlorine (ClCl) ⇌ CS(=O)(=O)c1nc(CO)c(Cl)[nH]1 + hydrogen chloride (Cl)	chlorination of the aromatic ring	-25.2
CS(=O)(=O)c1nc(CO)c[nH]1 + nitric acid (O[N+](=O)[O-]) ⇌ CS(=O)(=O)c1nc(CO)c([N+](=O)[O-])[nH]1 + water (O)	nitration of the aromatic ring with nitric acid	-25.7
CS(=O)(=O)c1nc(CO)c[nH]1 + chlorine (ClCl) ⇌ CS(=O)(=O)c1nc(C(O)Cl)c[nH]1 + hydrogen chloride (Cl)	chlorination of a saturated carbon	-33.0